## Conformers (calculated, gas phase, atoms numbered as in the SMILES, hydrogens last, ±0.4 kJ/mol)

### COC(=O)c1nc(Cl)nc2cc(N)cc([N+](=O)[O-])c12

conformer: shape, energy above the lowest (kJ/mol)
1: C1-O2-C3-O4 3°; O2-C3-C5-N6 -52°; C11-C12-N13-H24 -159°; C14-C15-N16-O17 138°, 0.00
2: C1-O2-C3-O4 -2°; O2-C3-C5-N6 53°; C11-C12-N13-H24 -159°; C14-C15-N16-O17 38°, 0.39
3: C1-O2-C3-O4 -6°; O2-C3-C5-N6 128°; C11-C12-N13-H24 -19°; C14-C15-N16-O17 135°, 3.11
4: C1-O2-C3-O4 170°; O2-C3-C5-N6 -57°; C11-C12-N13-H24 -20°; C14-C15-N16-O17 141°, 20.61

### COC(=O)c1nc(F)c(C(F)F)cc1CN[C@@H]1CC[C@H]2CCC[C@@H]21

1: C1-O2-C3-O4 -2°; O2-C3-C5-N6 -37°; C7-C9-C10-F11 -163°; C13-C14-C15-N16 -89°; C14-C15-N16-C17 175°, 0.00
2: C1-O2-C3-O4 0°; O2-C3-C5-N6 54°; C7-C9-C10-F11 159°; C13-C14-C15-N16 -121°; C14-C15-N16-C17 -173°, 3.71
3: C1-O2-C3-O4 1°; O2-C3-C5-N6 25°; C7-C9-C10-F11 164°; C13-C14-C15-N16 -14°; C14-C15-N16-C17 172°, 4.02
4: C1-O2-C3-O4 2°; O2-C3-C5-N6 31°; C7-C9-C10-F11 82°; C13-C14-C15-N16 -18°; C14-C15-N16-C17 178°, 8.26
5: C1-O2-C3-O4 2°; O2-C3-C5-N6 27°; C7-C9-C10-F11 -154°; C13-C14-C15-N16 -13°; C14-C15-N16-C17 176°, 8.33

### COC(=O)c1nc(F)c(C(F)F)cc1CN[C@@H]1CC[C@H]2CCC[C@H]21

1: C1-O2-C3-O4 2°; O2-C3-C5-N6 35°; C7-C9-C10-F11 -161°; C13-C14-C15-N16 97°; C14-C15-N16-C17 -57°; hydrogen bond N16-H···O4 2.23 Å, 0.00
2: C1-O2-C3-O4 2°; O2-C3-C5-N6 36°; C7-C9-C10-F11 -77°; C13-C14-C15-N16 89°; C14-C15-N16-C17 -173°, 2.38
3: C1-O2-C3-O4 3°; O2-C3-C5-N6 -58°; C7-C9-C10-F11 86°; C13-C14-C15-N16 124°; C14-C15-N16-C17 -71°, 7.84
4: C1-O2-C3-O4 -4°; O2-C3-C5-N6 126°; C7-C9-C10-F11 -141°; C13-C14-C15-N16 125°; C14-C15-N16-C17 -174°, 8.60
5: C1-O2-C3-O4 2°; O2-C3-C5-N6 39°; C7-C9-C10-F11 79°; C13-C14-C15-N16 88°; C14-C15-N16-C17 -176°, 9.59

### COC(=O)c1nc(F)c(F)c(Cl)c1N

1: C1-O2-C3-O4 0°; O2-C3-C5-N6 1°; C11-C13-N14-H18 14°; hydrogen bond N14-H···O4 1.92 Å, 0.00
2: C1-O2-C3-O4 0°; O2-C3-C5-N6 170°; C11-C13-N14-H18 -18°, 18.77
3: C1-O2-C3-O4 -160°; O2-C3-C5-N6 25°; C11-C13-N14-H18 15°; hydrogen bond N14-H···O4 1.94 Å, 32.42

### COC(=O)c1nc(F)nc(CNc2cccc(NC(C)=O)n2)n1

1: C1-O2-C3-O4 0°; O2-C3-C5-N6 2°; N9-C10-C11-N12 148°; C10-C11-N12-C13 -58°; C11-N12-C13-C14 168°, 0.00
2: C1-O2-C3-O4 0°; O2-C3-C5-N6 170°; N9-C10-C11-N12 -147°; C10-C11-N12-C13 57°; C11-N12-C13-C14 -168°, 1.16
3: C1-O2-C3-O4 0°; O2-C3-C5-N6 3°; N9-C10-C11-N12 170°; C10-C11-N12-C13 168°; C11-N12-C13-C14 -170°, 2.54
4: C1-O2-C3-O4 -1°; O2-C3-C5-N6 -132°; N9-C10-C11-N12 47°; C10-C11-N12-C13 56°; C11-N12-C13-C14 -165°, 3.68
5: C1-O2-C3-O4 0°; O2-C3-C5-N6 175°; N9-C10-C11-N12 -172°; C10-C11-N12-C13 -170°; C11-N12-C13-C14 169°, 4.53

### COC(=O)c1nc(N(C)C)ccc1C(=O)O

1: C1-O2-C3-O4 -6°; O2-C3-C5-N6 96°; N6-C7-N8-C9 -171°; C12-C13-C14-O15 179°; C13-C14-O16-H28 180°, 0.00
2: C1-O2-C3-O4 -7°; O2-C3-C5-N6 97°; N6-C7-N8-C9 9°; C12-C13-C14-O15 178°; C13-C14-O16-H28 180°, 0.00
3: C1-O2-C3-O4 -3°; O2-C3-C5-N6 89°; N6-C7-N8-C9 11°; C12-C13-C14-O15 3°; C13-C14-O16-H28 -179°, 2.77
4: C1-O2-C3-O4 3°; O2-C3-C5-N6 -95°; N6-C7-N8-C9 10°; C12-C13-C14-O15 0°; C13-C14-O16-H28 179°, 2.90
5: C1-O2-C3-O4 0°; O2-C3-C5-N6 -33°; N6-C7-N8-C9 -11°; C12-C13-C14-O15 18°; C13-C14-O16-H28 -3°; hydrogen bond O16-H···O4 1.64 Å, 3.54